**Electron affinities of radicals, computed (isolated molecules, 298.15 K, ±0.02 eV)**

radical,anion,electron affinity (eV)
C[C](CCOC(C)=O)C(=O)O,CC(=O)OCC[C-](C)C(=O)O,1.708
[CH2]C(=O)OC(C)CCN(C)C,[CH2-]C(=O)OC(C)CCN(C)C,1.832
[CH2]C(=O)OC(C)CCC1CC1,[CH2-]C(=O)OC(C)CCC1CC1,1.838
[CH2]C(=O)OCCC(C)C(=O)O,[CH2-]C(=O)OCCC(C)C(=O)O,1.974
[CH2]C(=O)OCCC(C)Br,[CH2-]C(=O)OCCC(C)Br,1.997
[CH2]C(=O)OC(C)CCC(F)(F)F,[CH2-]C(=O)OC(C)CCC(F)(F)F,2.031
CC(=O)OC(C)C[CH]C=O,CC(=O)OC(C)C[CH-]C=O,2.053
[CH2]C(=O)OC(C)CCC=O,[CH2-]C(=O)OC(C)CCC=O,2.057
[CH2]C(=O)OC(C)CCS,[CH2-]C(=O)OC(C)CCS,2.114
CC(=O)OC(C)C[CH]S(C)(=O)=O,CC(=O)OC(C)C[CH-]S(C)(=O)=O,2.174
CC(=O)OC(C)CC[S],CC(=O)OC(C)CC[S-],2.182
[CH2]C(=O)OC(C)CCS(C)(=O)=O,[CH2-]C(=O)OC(C)CCS(C)(=O)=O,2.222
[CH2]S(=O)(=O)CCC(C)OC(C)=O,[CH2-]S(=O)(=O)CCC(C)OC(C)=O,2.324
CC(=O)OCCC(C)C([O])=O,CC(=O)OCCC(C)C(=O)[O-],3.551